Conformers (computed, isolated molecules, atoms numbered as in the SMILES, hydrogens last, machine-learned potential, ±0.4 kJ/mol):

CO[C@@H]1CCCC[C@H]1[N+](=O)[O-]

conformer: shape | relative energy (kJ/mol)
- 1: C1-O2-C3-C4 -90°; C7-C8-N9-O10 -99°; O2 on C3 equatorial; N9 on C8 equatorial | 0.00
- 2: C1-O2-C3-C4 -157°; C7-C8-N9-O10 0°; O2 on C3 axial; N9 on C8 axial | 8.67
- 3: C1-O2-C3-C4 60°; C7-C8-N9-O10 57°; O2 on C3 equatorial; N9 on C8 equatorial | 9.13
- 4: C1-O2-C3-C4 -158°; C7-C8-N9-O10 -115° | 24.48
- 5: C1-O2-C3-C4 -83°; C7-C8-N9-O10 79° | 24.61

CS(=O)(=O)[C@@H]1CCCC[C@@H]1C(=O)O

- 1: C1-S2-C5-C6 34°; C9-C10-C11-O12 -103°; C10-C11-O13-H27 -179°; S2 on C5 equatorial; C11 on C10 axial | 0.00
- 2: C1-S2-C5-C6 -124°; C9-C10-C11-O12 -161°; C10-C11-O13-H27 178°; S2 on C5 axial; C11 on C10 equatorial | 2.79
- 3: C1-S2-C5-C6 -180°; C9-C10-C11-O12 -51°; C10-C11-O13-H27 177°; S2 on C5 equatorial; C11 on C10 axial | 6.42
- 4: C1-S2-C5-C6 -113°; C9-C10-C11-O12 21°; C10-C11-O13-H27 -178°; S2 on C5 axial; C11 on C10 equatorial | 9.71
- 5: C1-S2-C5-C6 -167°; C9-C10-C11-O12 -10°; C10-C11-O13-H27 -179°; S2 on C5 axial; C11 on C10 equatorial | 10.74

CS(=O)(=O)[C@@H]1CCCC[C@H]1C(=O)O

- 1: C1-S2-C5-C6 -129°; C9-C10-C11-O12 93°; C10-C11-O13-H27 178°; S2 on C5 equatorial; C11 on C10 equatorial | 0.00
- 2: C1-S2-C5-C6 -79°; C9-C10-C11-O12 78°; C10-C11-O13-H27 178°; S2 on C5 equatorial; C11 on C10 equatorial | 3.99
- 3: C1-S2-C5-C6 -68°; C9-C10-C11-O12 132°; C10-C11-O13-H27 -178°; S2 on C5 axial; C11 on C10 axial | 4.91
- 4: C1-S2-C5-C6 76°; C9-C10-C11-O12 -120°; C10-C11-O13-H27 175°; S2 on C5 equatorial; C11 on C10 equatorial | 5.29
- 5: C1-S2-C5-C6 72°; C9-C10-C11-O12 54°; C10-C11-O13-H27 -177°; S2 on C5 equatorial; C11 on C10 equatorial | 6.83

CS(=O)(=O)[C@@H]1CCCC[C@@H]1C(N)=O

- 1: C1-S2-C5-C6 45°; C9-C10-C11-N12 129°; C10-C11-N12-H27 23°; S2 on C5 equatorial; C11 on C10 axial | 0.00
- 2: C1-S2-C5-C6 -76°; C9-C10-C11-N12 141°; C10-C11-N12-H27 168°; S2 on C5 equatorial; C11 on C10 axial; hydrogen bond N12-H···O4 2.25 Å | 3.95
- 3: C1-S2-C5-C6 168°; C9-C10-C11-N12 -133°; C10-C11-N12-H27 -175°; S2 on C5 equatorial; C11 on C10 axial; hydrogen bond N12-H···O4 1.87 Å | 11.40
- 4: C1-S2-C5-C6 -38°; C9-C10-C11-N12 -35°; C10-C11-N12-H27 -23°; S2 on C5 axial; C11 on C10 equatorial | 18.92

CS(=O)(=O)[C@@H]1CCCC[C@@H]1C1CC1

- 1: C1-S2-C5-C6 50°; C9-C10-C11-C12 73°; S2 on C5 equatorial; C11 on C10 axial | 0.00
- 2: C1-S2-C5-C6 -72°; C9-C10-C11-C12 74°; S2 on C5 equatorial; C11 on C10 axial | 0.60
- 3: C1-S2-C5-C6 -179°; C9-C10-C11-C12 64°; S2 on C5 equatorial; C11 on C10 axial | 7.30
- 4: C1-S2-C5-C6 -153°; C9-C10-C11-C12 -29°; S2 on C5 axial; C11 on C10 equatorial | 11.11

CS(=O)(=O)[C@@H]1CCCC[C@H]1C1CC1

- 1: C1-S2-C5-C6 -44°; C9-C10-C11-C12 -143°; S2 on C5 equatorial; C11 on C10 equatorial | 0.00
- 2: C1-S2-C5-C6 -63°; C9-C10-C11-C12 -154°; S2 on C5 axial; C11 on C10 axial | 1.26
- 3: C1-S2-C5-C6 -164°; C9-C10-C11-C12 -153°; S2 on C5 axial; C11 on C10 axial | 2.10
- 4: C1-S2-C5-C6 -44°; C9-C10-C11-C12 -20°; S2 on C5 equatorial; C11 on C10 equatorial | 7.55
- 5: C1-S2-C5-C6 76°; C9-C10-C11-C12 -20°; S2 on C5 equatorial; C11 on C10 equatorial | 8.91